Tautomeric equilibria, calculated (gas phase, 298.15 K, machine-learned potential, ±0.5 kcal/mol):

tautomer A,tautomer B,ΔH (A to B) (kcal/mol),ΔG (A to B) (kcal/mol)
C=C(O)Nc1ncccc1C1CC1,CC(=O)Nc1ncccc1C1CC1,-17.3,-17.7
CC(=O)N=c1[nH]cccc1C1CC1,CC(=O)Nc1ncccc1C1CC1,-5.2,-5.5
C=C(O)N=c1[nH]cccc1C1CC1,CC(=O)Nc1ncccc1C1CC1,-30.2,-30.5
CC(O)=Nc1ncccc1C1CC1,CC(=O)Nc1ncccc1C1CC1,-3.9,-4.1
CC(=O)OCN=C(O)C=C(O)O,CC(=O)OCNC(=O)CC(=O)O,-24.1,-24.8
C=C(O)OCN=C(O)C=C(O)O,CC(=O)OCNC(=O)CC(=O)O,-50.0,-51.5
C=C(O)OCNC(O)=CC(=O)O,CC(=O)OCNC(=O)CC(=O)O,-33.9,-35.0
CC(=O)OCN=C(O)CC(=O)O,CC(=O)OCNC(=O)CC(=O)O,-14.9,-14.6
COC(S)=CS(C)(=O)=O,COC(=S)CS(C)(=O)=O,-11.8,-12.1
OC=C1C=CNC=C1,O=CC1C=CNC=C1,1.1,1.8
S=c1ccc2ccc(Cl)cc2[nH]1,Sc1ccc2ccc(Cl)cc2n1,1.7,1.4
C=C(O)C=NCOC(F)(F)F,CC(=O)C=NCOC(F)(F)F,-5.0,-5.8